Distorted molecules: calculated positions (Å) and forces (eV/Å, ±0.009); atoms in the order of the SMILES, hydrogens last

# C=C[C@@H](N)O/C=C/c1ccc(OC)cc1

Energy above the relaxed shape: 2.053 eV

atom	x (Å)	y (Å)	z (Å)	Fx (eV/Å)	Fy (eV/Å)	Fz (eV/Å)
C1	2.713	-2.013	-2.061	0.081	0.815	-0.160
C2	3.564	-1.037	-1.595	-3.110	-0.545	-1.508
C3	3.156	0.470	-1.770	4.217	-3.145	-2.917
N4	4.257	0.975	-2.640	-0.713	-0.092	1.737
O5	1.962	0.693	-2.371	-1.782	-0.214	0.549
C6	0.870	0.565	-1.548	0.598	-0.535	2.225
C7	0.799	0.166	-0.221	2.826	0.723	-3.106
C8	-0.338	0.187	0.589	-2.741	-0.884	0.793
C9	-0.281	0.153	1.981	1.027	1.526	0.845
C10	-1.442	0.295	2.769	-0.027	-0.869	-0.045
C11	-2.761	0.200	2.213	4.641	-0.044	1.711
O12	-3.756	0.118	3.123	0.944	0.300	-1.150
C13	-5.002	0.029	2.500	-1.172	3.558	5.864
C14	-2.716	0.080	0.849	-6.614	-0.140	-0.651
C15	-1.629	0.074	0.062	1.824	0.492	-0.977
H16	1.709	-1.845	-2.584	1.663	0.317	1.004
H17	2.949	-3.071	-2.014	0.296	0.148	0.169
H18	4.532	-1.234	-1.162	-0.065	-0.029	0.075
H19	3.252	0.846	-0.826	-0.031	1.838	2.348
H20	4.122	1.948	-2.774	-0.027	1.114	-0.056
H21	4.212	0.575	-3.549	-0.226	-0.678	-0.553
H22	0.043	0.912	-2.074	-1.475	0.427	-0.647
H23	1.719	-0.132	0.269	0.043	-0.018	-0.052
H24	0.777	0.270	2.378	-1.631	-0.376	0.118
H25	-1.369	0.302	3.847	0.137	0.135	0.063
H26	-5.206	0.895	1.947	-0.371	1.043	-1.114
H27	-5.659	0.043	3.429	0.181	-0.114	-1.503
H28	-5.099	-0.821	2.041	-0.701	-4.615	-2.929
H29	-3.814	0.010	0.408	2.553	0.007	0.199
H30	-1.718	0.027	-1.004	-0.343	-0.146	-0.331

# C=CC[C@@H](C=O)/C=C/[S@@](C)=O

Energy above the relaxed shape: 0.525 eV

atom	x (Å)	y (Å)	z (Å)	Fx (eV/Å)	Fy (eV/Å)	Fz (eV/Å)
C1	0.766	1.687	-2.075	2.013	-0.634	-1.626
C2	1.206	1.585	-0.833	1.189	-0.559	-0.028
C3	0.382	1.850	0.354	1.803	1.426	2.251
C4	0.497	0.802	1.435	1.010	-1.672	0.159
C5	-0.046	1.151	2.779	-2.479	4.818	0.628
O6	-0.543	2.309	3.018	1.825	-4.029	-0.619
C7	-0.114	-0.526	1.082	-0.660	-1.044	-0.093
C8	-0.870	-0.773	0.010	-0.233	0.768	-1.143
S9	-1.629	-2.376	-0.218	-0.014	0.497	-0.303
C10	-0.745	-2.813	-1.741	0.599	0.344	0.495
O11	-1.115	-3.229	0.860	0.212	-0.532	0.460
H12	-0.220	1.962	-2.303	-1.215	0.360	-0.210
H13	1.443	1.476	-2.959	-0.897	0.321	1.255
H14	2.261	1.274	-0.657	-0.838	0.294	-0.101
H15	0.759	2.785	0.878	-0.454	-0.741	-0.769
H16	-0.625	2.031	0.136	-1.524	0.263	-0.483
H17	1.572	0.553	1.652	-0.508	0.332	-0.309
H18	-0.111	0.377	3.548	0.246	-0.063	-0.005
H19	-0.030	-1.399	1.758	0.225	0.642	-0.187
H20	-1.118	-0.039	-0.799	0.312	-0.683	0.891
H21	-0.981	-2.063	-2.482	-0.170	0.136	-0.277
H22	-1.084	-3.796	-2.060	0.107	0.054	0.100
H23	0.339	-2.762	-1.528	-0.550	-0.297	-0.084

# CC(C)(C)/C=C\OCCC#N

Energy above the relaxed shape: 8.821 eV

atom	x (Å)	y (Å)	z (Å)	Fx (eV/Å)	Fy (eV/Å)	Fz (eV/Å)
C1	-0.106	-1.769	2.602	8.816	1.608	4.775
C2	0.006	-0.683	1.576	-3.300	-11.203	-2.079
C3	-1.368	-0.272	1.538	2.796	11.159	0.771
C4	1.095	0.112	1.721	5.781	-1.695	8.587
C5	0.180	-1.683	0.255	1.436	15.422	-0.157
C6	-0.064	-1.081	-0.942	2.279	-1.643	0.685
O7	-0.114	0.273	-0.971	0.289	0.732	-4.801
C8	0.204	0.785	-2.572	-4.059	-3.465	4.495
C9	-0.113	2.157	-2.615	1.364	0.403	8.252
C10	0.280	2.608	-3.775	2.490	5.348	-7.997
N11	0.553	3.171	-4.772	-0.327	-1.399	1.582
H12	0.010	-1.327	3.719	-0.939	-0.884	-2.324
H13	0.952	-2.461	2.621	-2.330	1.771	-0.208
H14	-0.754	-2.490	2.516	-4.227	-3.315	-0.514
H15	-1.375	0.684	0.739	-1.028	-2.612	1.868
H16	-1.406	0.332	2.590	-0.387	-0.779	-1.927
H17	-2.173	-0.822	1.621	-3.492	-3.470	-0.520
H18	1.002	0.621	2.837	0.549	-1.094	-2.417
H19	2.131	-0.428	1.641	-2.145	1.213	-0.030
H20	0.892	0.796	1.133	-0.161	7.263	-5.893
H21	-0.051	-2.527	0.230	-2.648	-13.357	0.606
H22	0.189	-1.797	-1.800	-1.050	1.727	0.316
H23	1.130	0.485	-2.616	5.317	-0.748	-0.289
H24	-0.316	0.135	-3.235	-1.115	-0.344	-0.264
H25	0.341	2.683	-1.604	-0.303	-0.958	-2.685
H26	-1.080	2.346	-2.404	-3.606	0.323	0.169

# CC/C=C\[C@@H](C=O)CC

Energy above the relaxed shape: 0.333 eV

atom	x (Å)	y (Å)	z (Å)	Fx (eV/Å)	Fy (eV/Å)	Fz (eV/Å)
C1	2.234	0.081	2.288	0.068	1.020	-0.006
C2	1.444	0.831	1.229	-0.560	1.023	0.474
C3	-0.039	0.620	1.393	0.238	1.397	1.804
C4	-0.892	-0.026	0.620	-0.208	-0.413	-0.680
C5	-0.558	-0.752	-0.640	0.169	-0.590	-0.485
C6	-0.787	-2.244	-0.397	1.535	1.538	1.399
O7	-1.576	-2.903	-0.972	-1.472	-1.373	-1.120
C8	-1.374	-0.276	-1.844	1.939	1.656	0.268
C9	-0.926	1.153	-2.268	-2.941	0.388	1.840
H10	2.020	-0.960	2.258	0.187	-0.927	-0.226
H11	1.948	0.407	3.271	-0.296	0.254	0.504
H12	3.289	0.319	2.211	0.212	-0.386	-0.176
H13	1.678	1.932	1.291	-0.332	-0.991	0.041
H14	1.721	0.535	0.249	0.504	-0.355	-0.885
H15	-0.451	1.111	2.309	0.269	-0.489	-0.782
H16	-1.941	-0.061	0.873	-0.153	0.065	0.234
H17	0.524	-0.664	-0.844	-0.316	0.048	-0.009
H18	-0.160	-2.661	0.426	-0.068	-0.025	-0.159
H19	-2.404	-0.281	-1.612	-1.136	-0.096	0.191
H20	-1.184	-0.911	-2.670	-0.044	-0.893	-0.713
H21	-1.152	1.877	-1.415	0.590	-0.839	-1.004
H22	-1.554	1.500	-3.088	0.173	-0.056	-0.151
H23	0.080	1.207	-2.538	1.643	0.046	-0.360

# COP(=O)(OC)O/C=C\CC(F)(F)F

Energy above the relaxed shape: 8.290 eV

atom	x (Å)	y (Å)	z (Å)	Fx (eV/Å)	Fy (eV/Å)	Fz (eV/Å)
C1	0.843	-3.065	1.687	-5.405	1.103	-9.629
O2	1.529	-2.254	0.608	-0.069	3.576	-0.828
P3	1.654	-0.615	0.778	0.609	-2.634	0.967
O4	2.304	-0.310	2.064	-1.158	0.479	-1.102
O5	2.518	-0.102	-0.452	-1.723	0.461	0.029
C6	1.974	-0.198	-1.903	1.277	-4.732	4.604
O7	-0.006	-0.173	0.600	3.272	-2.861	-1.313
C8	-0.282	0.958	1.152	-2.072	9.121	3.617
C9	-1.450	1.797	0.915	6.465	-14.328	-6.602
C10	-2.254	0.974	-0.210	4.081	14.022	3.623
C11	-2.118	1.792	-1.492	-2.843	3.728	10.794
F12	-3.105	1.363	-2.003	-7.276	-3.378	-8.778
F13	-2.428	3.169	-1.342	0.571	-0.436	0.453
F14	-1.031	1.771	-1.981	6.980	-0.899	-4.788
H15	1.437	-2.935	2.398	3.941	0.765	6.989
H16	-0.277	-2.661	1.590	2.479	-1.413	1.225
H17	1.068	-3.913	1.046	-1.052	-1.270	1.398
H18	1.019	0.171	-1.850	-2.183	0.932	-0.444
H19	2.017	-1.355	-1.846	-0.313	1.941	-1.812
H20	2.673	0.326	-2.439	1.359	0.842	-1.487
H21	0.502	1.532	1.848	-1.272	-2.079	-1.313
H22	-1.643	2.505	1.471	-2.281	7.075	4.916
H23	-2.097	0.113	-0.415	3.030	-10.563	-1.824
H24	-3.123	1.055	0.183	-6.416	0.544	1.304

# F/C=C(/Br)C1CC1

Energy above the relaxed shape: 1.385 eV

atom	x (Å)	y (Å)	z (Å)	Fx (eV/Å)	Fy (eV/Å)	Fz (eV/Å)
F1	1.785	-1.097	1.276	-0.131	0.018	-0.112
C2	1.976	-0.478	0.102	0.510	0.462	-0.839
C3	0.954	-0.144	-0.679	-0.230	0.371	-0.860
Br4	1.544	0.922	-2.825	-0.647	-1.296	2.676
C5	-0.483	-0.339	-0.428	0.513	0.232	-1.190
C6	-1.044	-0.142	0.954	0.039	0.359	0.189
C7	-1.331	0.867	-0.117	-0.126	0.001	0.169
H8	3.015	-0.295	-0.121	-0.019	0.002	0.012
H9	-0.948	-1.096	-1.045	-0.001	0.008	0.030
H10	-1.838	-0.805	1.259	0.052	-0.082	-0.069
H11	-0.354	0.135	1.734	-0.005	0.004	0.006
H12	-0.820	1.816	-0.060	0.031	-0.039	-0.008
H13	-2.321	0.901	-0.544	0.015	-0.039	-0.003

# C#CCc1cc(-c2ccncc2)on1

Energy above the relaxed shape: 9.760 eV

atom	x (Å)	y (Å)	z (Å)	Fx (eV/Å)	Fy (eV/Å)	Fz (eV/Å)
C1	-1.759	4.383	-0.673	-11.276	3.650	-1.546
C2	-0.777	3.818	-0.569	8.290	-1.670	1.261
C3	0.574	3.517	-0.162	2.328	-2.363	-1.679
C4	0.461	2.067	0.285	3.579	-1.160	-2.680
C5	0.083	0.832	-0.545	2.456	3.489	4.401
C6	0.648	-0.146	0.238	-6.019	-0.008	-3.939
C7	0.144	-1.556	0.229	4.073	3.085	1.403
C8	0.741	-2.240	1.168	-7.769	-8.413	-5.912
C9	0.233	-3.835	1.022	19.036	8.368	21.249
N10	-0.446	-4.056	0.242	-15.251	-11.509	-17.244
C11	-0.809	-3.507	-0.873	-2.360	4.237	-1.903
C12	-0.506	-2.161	-0.805	-4.651	1.610	-3.515
O13	1.145	0.379	1.282	4.458	-1.376	3.288
N14	1.388	1.735	1.164	-2.931	-0.053	0.486
H15	-2.889	4.548	-0.811	2.723	0.016	0.298
H16	1.047	3.971	0.729	-0.840	0.717	-0.711
H17	1.446	3.530	-1.074	-2.662	0.155	2.316
H18	-0.697	1.098	-1.121	-2.289	-0.743	-2.791
H19	1.385	-2.181	1.790	7.792	2.166	7.752
H20	0.819	-4.550	1.849	-1.849	1.249	-1.573
H21	-1.585	-3.883	-1.628	1.580	0.062	1.365
H22	-1.181	-1.383	-1.333	1.581	-1.509	-0.327

# O=C(O)[C@@H]1C(=O)OC[C@@H]1Cl

Energy above the relaxed shape: 1.004 eV

atom	x (Å)	y (Å)	z (Å)	Fx (eV/Å)	Fy (eV/Å)	Fz (eV/Å)
O1	-2.161	1.329	0.934	-0.785	1.254	-0.951
C2	-1.413	0.449	1.162	-0.128	-0.992	2.202
O3	-1.413	-0.077	2.473	2.993	-1.653	-2.932
C4	-0.538	-0.195	0.055	1.103	1.351	3.138
C5	0.661	-0.948	0.628	0.921	-3.731	-0.236
O6	0.744	-1.672	1.644	-0.176	2.763	-2.708
O7	1.611	-1.000	-0.414	-1.220	0.477	2.179
C8	1.158	-0.099	-1.463	2.692	-3.317	-1.961
C9	0.183	0.741	-0.895	-4.118	2.500	0.410
Cl10	0.869	2.116	-0.027	0.350	0.180	0.265
H11	-0.638	-0.786	2.420	-1.957	1.500	0.690
H12	-1.191	-0.844	-0.454	-0.574	-1.151	-0.791
H13	0.778	-0.781	-2.279	0.117	0.929	0.692
H14	2.048	0.401	-1.804	0.168	0.239	-0.283
H15	-0.539	1.182	-1.613	0.614	-0.346	0.286